A relaxed molecule, computed positions (Å). Atoms in the order of the SMILES, hydrogens last

CC(=O)CO/C=C/C#N:

Bonds of each atom but hydrogen, with their lengths:
C1: C2 1.500, H10 1.086, H11 1.089, H12 1.090
C2: C1 1.500, O3 1.209, C4 1.525
O3: C2 1.209
C4: C2 1.525, O5 1.420, H13 1.090, H14 1.090
O5: C4 1.420, C6 1.339
C6: O5 1.339, C7 1.344, H15 1.080
C7: C6 1.344, C8 1.426, H16 1.079
C8: C7 1.426, N9 1.159
N9: C8 1.159

Angles: C1–C2–O3 124°, C1–C2–C4 118°, O3–C2–C4 119°, C2–C4–O5 114°, C4–O5–C6 116°, O5–C6–C7 127°, C6–C7–C8 119°, C7–C8–N9 179°

atom x y z
C1 0.270 -1.991 0.549
C2 -0.964 -1.203 0.222
O3 -1.824 -1.590 -0.535
C4 -1.158 0.131 0.935
O5 0.059 0.789 1.256
C6 0.724 1.338 0.231
C7 0.381 1.298 -1.068
C8 1.217 1.944 -2.025
N9 1.890 2.465 -2.812
H10 0.203 -2.972 0.089
H11 1.151 -1.469 0.178
H12 0.382 -2.081 1.629
H13 -1.806 0.771 0.336
H14 -1.642 -0.068 1.891
H15 1.620 1.841 0.563
H16 -0.500 0.799 -1.440